## Effects of one substituent (calculated, gas phase, 298.15 K, from a machine-learned potential, ±0.5 kcal/mol)

### Bond dissociation enthalpy

substituent	molecule	product	bond dissociation enthalpy (kcal/mol)
isopropyl	CC(C)COC(=O)NCO	CC(C)COC(=O)N[CH]O + [H]	94.5
cyclopropyl	O=C(NCO)OCC1CC1	O=C(N[CH]O)OCC1CC1 + [H]	94.4
acetoxy	CC(=O)OCOC(=O)NCO	CC(=O)OCOC(=O)N[CH]O + [H]	96.4
ethynyl	C#CCOC(=O)NCO	C#CCOC(=O)N[CH]O + [H]	94.6
bromo	O=C(NCO)OCBr	O=C(N[CH]O)OCBr + [H]	99.1
ethyl	CCCOC(=O)NCO	CCCOC(=O)N[CH]O + [H]	97.0
hydroxymethyl	O=C(NCO)OCCO	O=C(N[CH]O)OCCO + [H]	94.6
trifluoromethyl	O=C(NCO)OCC(F)(F)F	O=C(N[CH]O)OCC(F)(F)F + [H]	94.9
carboxy	O=C(O)COC(=O)NCO	O=C(O)COC(=O)N[CH]O + [H]	96.5
methoxycarbonyl	COC(=O)COC(=O)NCO	COC(=O)COC(=O)N[CH]O + [H]	94.5
methylsulfonyl	CS(=O)(=O)COC(=O)NCO	CS(=O)(=O)COC(=O)N[CH]O + [H]	95.8
nitro	O=C(NCO)OC[N+](=O)[O-]	O=C(N[CH]O)OC[N+](=O)[O-] + [H]	95.2
cyano	N#CCOC(=O)NCO	N#CCOC(=O)N[CH]O + [H]	95.0
benzyl	O=C(NCO)OCCc1ccccc1	O=C(N[CH]O)OCCc1ccccc1 + [H]	96.9
methylthio	CSCOC(=O)NCO	CSCOC(=O)N[CH]O + [H]	94.5
H	COC(=O)NCO	COC(=O)N[CH]O + [H]	97.0
chloro	O=C(NCO)OCCl	O=C(N[CH]O)OCCl + [H]	94.7
methyl	CCOC(=O)NCO	CCOC(=O)N[CH]O + [H]	94.4
acetamido	CC(=O)NCOC(=O)NCO	CC(=O)NCOC(=O)N[CH]O + [H]	94.6
mercapto	O=C(NCO)OCS	O=C(N[CH]O)OCS + [H]	99.2
formyl	O=CCOC(=O)NCO	O=CCOC(=O)N[CH]O + [H]	97.1
methoxy	COCOC(=O)NCO	COCOC(=O)N[CH]O + [H]	94.5
dimethylamino	CN(C)COC(=O)NCO	CN(C)COC(=O)N[CH]O + [H]	94.4
phenyl	O=C(NCO)OCc1ccccc1	O=C(N[CH]O)OCc1ccccc1 + [H]	94.5
tert-butyl	CC(C)(C)COC(=O)NCO	CC(C)(C)COC(=O)N[CH]O + [H]	97.0
vinyl	C=CCOC(=O)NCO	C=CCOC(=O)N[CH]O + [H]	94.5
acetyl	CC(=O)COC(=O)NCO	CC(=O)COC(=O)N[CH]O + [H]	96.3
fluoro	O=C(NCO)OCF	O=C(N[CH]O)OCF + [H]	96.8
aminomethyl	NCCOC(=O)NCO	NCCOC(=O)N[CH]O + [H]	94.6
amino	NCOC(=O)NCO	NCOC(=O)N[CH]O + [H]	98.1
carbamoyl	NC(=O)COC(=O)NCO	NC(=O)COC(=O)N[CH]O + [H]	97.4
hydroxy	O=C(NCO)OCO	O=C(N[CH]O)OCO + [H]	94.6

substituent	molecule	product	bond dissociation enthalpy (kcal/mol)
nitro	O=[N+]([O-])c1ccc(CF)cc1	O=[N+]([O-])c1[c]cc(CF)cc1 + [H]	115.6
dihydroxyboryl	OB(O)c1ccc(CF)cc1	OB(O)c1[c]cc(CF)cc1 + [H]	110.4
carbamoyl	NC(=O)c1ccc(CF)cc1	NC(=O)c1[c]cc(CF)cc1 + [H]	110.8
trifluoromethyl	FCc1ccc(C(F)(F)F)cc1	FCc1c[c]c(C(F)(F)F)cc1 + [H]	114.2
2-hydroxyethyl	OCCc1ccc(CF)cc1	OCCc1[c]cc(CF)cc1 + [H]	112.9
dimethylamino	CN(C)c1ccc(CF)cc1	CN(C)c1[c]cc(CF)cc1 + [H]	110.4
cyano	N#Cc1ccc(CF)cc1	N#Cc1[c]cc(CF)cc1 + [H]	114.6

### Deprotonation enthalpy

substituent	molecule	product	deprotonation enthalpy (kcal/mol)
vinyl	C=CC(CO)NC(=O)c1ccccc1	C=CC(CO)[N-]C(=O)c1ccccc1	341.6
isopropyl	CC(C)C(CO)NC(=O)c1ccccc1	CC(C)C(CO)[N-]C(=O)c1ccccc1	342.6
formyl	O=CC(CO)NC(=O)c1ccccc1	O=CC(CO)[N-]C(=O)c1ccccc1	338.3
acetamido	CC(=O)NC(CO)NC(=O)c1ccccc1	CC(=O)NC(CO)[N-]C(=O)c1ccccc1	340.1
phenyl	O=C(NC(CO)c1ccccc1)c1ccccc1	O=C([N-]C(CO)c1ccccc1)c1ccccc1	339.5
trifluoromethyl	O=C(NC(CO)C(F)(F)F)c1ccccc1	O=C([N-]C(CO)C(F)(F)F)c1ccccc1	333.7
methoxycarbonyl	COC(=O)C(CO)NC(=O)c1ccccc1	COC(=O)C(CO)[N-]C(=O)c1ccccc1	341.6
cyclopropyl	O=C(NC(CO)C1CC1)c1ccccc1	O=C([N-]C(CO)C1CC1)c1ccccc1	343.6
methyl	CC(CO)NC(=O)c1ccccc1	CC(CO)[N-]C(=O)c1ccccc1	343.3
carbamoyl	NC(=O)C(CO)NC(=O)c1ccccc1	NC(=O)C(CO)[N-]C(=O)c1ccccc1	339.0
chloro	O=C(NC(Cl)CO)c1ccccc1	O=C([N-]C(Cl)CO)c1ccccc1	337.1
acetoxy	CC(=O)OC(CO)NC(=O)c1ccccc1	CC(=O)OC(CO)[N-]C(=O)c1ccccc1	339.6
tert-butyl	CC(C)(C)C(CO)NC(=O)c1ccccc1	CC(C)(C)C(CO)[N-]C(=O)c1ccccc1	341.2
acetyl	CC(=O)C(CO)NC(=O)c1ccccc1	CC(=O)C(CO)[N-]C(=O)c1ccccc1	339.8
dimethylamino	CN(C)C(CO)NC(=O)c1ccccc1	CN(C)C(CO)[N-]C(=O)c1ccccc1	342.2
methylthio	CSC(CO)NC(=O)c1ccccc1	CSC(CO)[N-]C(=O)c1ccccc1	339.6
methylsulfonyl	CS(=O)(=O)C(CO)NC(=O)c1ccccc1	CS(=O)(=O)C(CO)[N-]C(=O)c1ccccc1	335.5
nitro	O=C(NC(CO)[N+](=O)[O-])c1ccccc1	O=C([N-]C(CO)[N+](=O)[O-])c1ccccc1	332.0
cyano	N#CC(CO)NC(=O)c1ccccc1	N#CC(CO)[N-]C(=O)c1ccccc1	330.5
mercapto	O=C(NC(S)CO)c1ccccc1	O=C([N-]C(S)CO)c1ccccc1	338.0
carboxy	O=C(NC(CO)C(=O)O)c1ccccc1	O=C([N-]C(CO)C(=O)O)c1ccccc1	332.8
fluoro	O=C(NC(F)CO)c1ccccc1	O=C([N-]C(F)CO)c1ccccc1	336.2
aminomethyl	NCC(CO)NC(=O)c1ccccc1	NCC(CO)[N-]C(=O)c1ccccc1	345.1
methoxy	COC(CO)NC(=O)c1ccccc1	COC(CO)[N-]C(=O)c1ccccc1	342.0
amino	NC(CO)NC(=O)c1ccccc1	NC(CO)[N-]C(=O)c1ccccc1	342.8
ethynyl	C#CC(CO)NC(=O)c1ccccc1	C#CC(CO)[N-]C(=O)c1ccccc1	339.5
ethyl	CCC(CO)NC(=O)c1ccccc1	CCC(CO)[N-]C(=O)c1ccccc1	342.4
hydroxy	O=C(NC(O)CO)c1ccccc1	O=C([N-]C(O)CO)c1ccccc1	342.3
H	O=C(NCCO)c1ccccc1	O=C([N-]CCO)c1ccccc1	344.3
bromo	O=C(NC(Br)CO)c1ccccc1	O=C([N-]C(Br)CO)c1ccccc1	336.8
hydroxymethyl	O=C(NC(CO)CO)c1ccccc1	O=C([N-]C(CO)CO)c1ccccc1	340.5